**Deprotonation enthalpies of CC(C)c1cc2ccc(S(C)(=O)=O)cc2o1 (computed, isolated molecules, 298.15 K, machine-learned potential, ±3 kJ/mol)**

ion formed,atom,deprotonation enthalpy (kJ/mol)
[CH2-]S(=O)(=O)c1ccc2cc(C(C)C)oc2c1,C,1524